Computed conformers (isolated molecules, atoms numbered as in the SMILES, hydrogens last, machine-learned potential, ±0.1 kcal/mol)

**CS(=O)(=O)[C@@H]1C[C@H](C(=O)O)CC[C@@H]1NN**

| conformer | shape | energy above the lowest (kcal/mol) |
| --- | --- | --- |
| 1 | C1-S2-C5-C6 -62°; C6-C7-C8-O9 -6°; C7-C8-O10-H23 179°; C12-C13-N14-N15 73°; C13-N14-N15-H30 -155°; S2 on C5 equatorial; C8 on C7 equatorial; N14 on C13 axial; hydrogen bond N14-H···O4 2.16 Å | 0.00 |
| 2 | C1-S2-C5-C6 -173°; C6-C7-C8-O9 -15°; C7-C8-O10-H23 178°; C12-C13-N14-N15 74°; C13-N14-N15-H30 -150°; S2 on C5 equatorial; C8 on C7 equatorial; N14 on C13 axial; hydrogen bond N14-H···O3 2.08 Å | 0.86 |
| 3 | C1-S2-C5-C6 -66°; C6-C7-C8-O9 -122°; C7-C8-O10-H23 -180°; C12-C13-N14-N15 73°; C13-N14-N15-H30 34°; S2 on C5 equatorial; C8 on C7 equatorial; N14 on C13 axial; hydrogen bond N14-H···O4 2.24 Å | 1.22 |
| 4 | C1-S2-C5-C6 -177°; C6-C7-C8-O9 -122°; C7-C8-O10-H23 -180°; C12-C13-N14-N15 72°; C13-N14-N15-H30 31°; S2 on C5 equatorial; C8 on C7 equatorial; N14 on C13 axial; hydrogen bond N14-H···O3 2.12 Å | 1.85 |
| 5 | C1-S2-C5-C6 -172°; C6-C7-C8-O9 136°; C7-C8-O10-H23 -178°; C12-C13-N14-N15 -72°; C13-N14-N15-H30 150°; S2 on C5 equatorial; C8 on C7 equatorial; N14 on C13 axial; hydrogen bond N15-H···O3 2.26 Å | 3.61 |

**CS(=O)(=O)[C@@H]1C[C@@H](C(N)=O)CN1**

| conformer | shape | energy above the lowest (kcal/mol) |
| --- | --- | --- |
| 1 | C1-S2-C5-C6 177°; C6-C7-C8-N9 -135°; C7-C8-N9-H20 5° | 0.00 |
| 2 | C1-S2-C5-C6 -74°; C6-C7-C8-N9 73°; C7-C8-N9-H20 7°; hydrogen bond N9-H···N12 2.13 Å | 1.57 |
| 3 | C1-S2-C5-C6 -174°; C6-C7-C8-N9 -125°; C7-C8-N9-H20 7° | 3.34 |
| 4 | C1-S2-C5-C6 55°; C6-C7-C8-N9 74°; C7-C8-N9-H20 -180°; hydrogen bond N9-H···N12 2.16 Å | 3.44 |